## Proton affinities of OCc1cccc(O)c1 (computed, isolated molecules, 298.15 K, machine-learned potential, ±2 kJ/mol)

ion formed	atom	proton affinity (kJ/mol)
Oc1cccc(C[OH2+])c1	O	801
OCc1cccc([OH2+])c1	O	758